**Dissociation curves, computed (gas phase, molecules kept rigid in the shapes that they have in contact, zero with the same shapes far apart, machine-learned potential, ±0.4 kJ/mol)**

CCCC(=O)Cl and OC=O, O···H:

distance (Å): energy (kJ/mol)
- 1.50: -5
- 1.70: -21
- 1.90: -24
- 2.10: -22
- 2.30: -19
- 2.60: -14
- 2.90: -10
- 3.40: -6
- 3.90: -4
- 4.90: -2
- 5.90: -1
- 7.90: 0

S=C=S and C=CC=O, S···C:

- 3.32: -5
- 3.52: -9
- 3.72: -10
- 3.92: -9
- 4.12: -8
- 4.42: -7
- 4.72: -5
- 5.22: -3
- 5.72: -2
- 6.72: -1
- 7.72: 0
- 9.72: 0

FC(F)F and BrBr, C···Br:

- 3.31: -1
- 3.51: -6
- 3.71: -7
- 3.91: -7
- 4.11: -6
- 4.41: -5
- 4.71: -3
- 5.21: -2
- 5.71: -1
- 6.71: -1
- 7.71: 0
- 9.71: 0